Reaction enthalpies from bond strengths (calculated, isolated molecules, 298.15 K, bond dissociation enthalpies in kJ/mol, machine-learned potential, ±2 kJ/mol)

C#CCOC(=S)CCF + [H][H] -> C#CCOC=S + CCF: ΔH -25 kJ/mol
  broken: C-C in C#CCOC(=S)CCF 374, H-H in [H][H] 435
  formed: C-H in C#CCOC=S 403, C-H in CCF 431